## Isomers (computed, isolated molecules, 298.15 K)

### C9H14BClN4O3 (±0.3 kcal/mol)

isomer: relative enthalpy (kcal/mol)
O=C(C[C@@H]1CCN(B(O)O)[C@@H](Cl)C1)n1ccnn1: 0.0
O=C(C[C@@H]1CCN(B(O)O)[C@H](Cl)C1)n1ccnn1: 5.2

### C10H15N3O2S (±0.7 kcal/mol)

Cc1snnc1N(C)[C@H]1C[C@@H]2[C@H](C1)C2(O)O: 15.7
CC(C)[C@@H]1C[C@@H](Oc2cnnc(S)n2)CO1: 0.0
C#C[C@@]12CC[C@@H](C=O)S[C@H]1CN[C@H](NN)O2: 41.0

### C4H3F3N2O (±0.2 kcal/mol)

N#C/C=N/COC(F)(F)F: 0.0
N#C/C=N\COC(F)(F)F: 2.6

### C5H9NO4S (±0.2 kcal/mol)

COCC(=O)/N=C\S(C)(=O)=O: 0.0
COCC(=O)/N=C/S(C)(=O)=O: 1.0